Geometry (computed, gas phase, Å, at the energy minimum)

COP(=O)(OC)Oc1ccc(CO)o1, C7H11O6P

Rotational constants (GHz): 1.256, 0.313, 0.302

25
COP(=O)(OC)Oc1ccc(CO)o1 C7H11O6P
H -2.9190 0.5303 -3.0088
O -0.5599 0.6089 -1.7514
H 1.5618 -1.6042 -0.6076
O -2.6981 -0.0354 -3.7518
C -0.9631 -1.4146 3.0995
C 1.8209 2.2053 2.7302
H -0.8926 -0.9363 4.0737
O 0.2784 0.8659 0.3207
H 1.7172 2.8917 3.5623
C -1.3041 0.0960 -3.9948
P 0.5340 0.1977 1.7472
H 1.9668 2.7604 1.8064
H -1.9363 -1.8770 2.9831
C -0.4713 -0.2545 -2.8213
O 0.5896 1.4667 2.6605
H 2.6535 1.5269 2.8969
H -0.1735 -2.1519 2.9849
H -1.0699 1.1113 -4.3260
C 0.2480 0.1065 -0.8002
C 0.8654 -1.0315 -1.1908
H -1.0669 -0.5895 -4.8042
H 0.6271 -2.0871 -3.1698
O 1.6791 -0.6978 1.8190
C 0.3767 -1.2658 -2.5221
O -0.8641 -0.4222 2.0644

CN(C)NCC(=O)O, C4H10N2O2

Rotational constants (GHz): 4.128, 1.216, 1.130

18
CN(C)NCC(=O)O C4H10N2O2
N -0.6510 -0.0221 0.7256
H -0.0606 -2.3454 -0.4969
H -2.0371 -1.0560 -1.2490
N -0.1898 -0.2338 -0.6131
H -1.0050 -0.9015 1.0987
C -1.3535 -0.2323 -1.4887
H -1.8801 0.7094 -1.3701
C 0.5623 -1.4765 -0.7464
H 1.4289 -1.4593 -0.0904
H 0.0210 0.5096 2.6086
H 0.9112 -1.5762 -1.7716
O 0.8946 2.1741 -0.0612
H -1.0210 -0.3413 -2.5189
C 0.4090 0.4770 1.5947
O 1.2157 2.6675 2.0826
H 1.3070 -0.1542 1.6021
H 0.5857 1.3742 -0.5477
C 0.8627 1.8867 1.2417

CS(=O)(=O)[C@H]1S[C@@H](B(O)O)[C@H](F)[C@@H]1NN, C5H12BFN2O4S2

Rotational constants (GHz): 0.591, 0.444, 0.343

27
CS(=O)(=O)[C@H]1S[C@@H](B(O)O)[C@H](F)[C@@H]1NN C5H12BFN2O4S2
N -1.9690 0.4967 0.2526
H -1.4159 0.8112 -2.3466
C -0.5632 0.1428 0.3024
S 0.1264 -0.9625 -2.1445
O 3.2020 0.7576 2.2894
H -2.3148 1.7114 1.8379
C 0.0200 -0.0055 1.7059
N -2.1543 1.7885 0.8390
H 0.1281 0.9576 2.2046
C -1.2442 -0.1244 -2.8691
H 3.9025 1.3534 2.0133
H -2.4851 -0.2040 0.7760
H 1.5480 -1.2166 2.5472
O 2.9312 0.5683 -0.0277
H -0.9618 0.0453 -3.9057
S 1.0142 -2.0814 0.3851
C -0.3397 -1.1915 -0.4251
H -2.1167 -0.7683 -2.8099
B 2.5500 0.2256 1.2165
H -1.2396 -1.8075 -0.4340
H -2.9817 2.1929 0.4247
O 0.2399 -2.2572 -2.7425
H 2.4281 0.1865 -0.7637
C 1.3347 -0.7428 1.5890
O 1.2522 -0.0610 -2.1773
F -0.8903 -0.7484 2.4622
H -0.0012 0.9331 -0.1997

C=C(C)c1ccc(CC(C)=O)o1, C10H12O2

Rotational constants (GHz): 1.841, 0.533, 0.465

24
C=C(C)c1ccc(CC(C)=O)o1 C10H12O2
H 1.7788 -1.3820 1.6265
O 0.5269 0.3345 0.3375
H 0.5673 2.7719 -1.9055
H -1.2466 -2.5988 3.3324
H 1.0680 -2.5842 2.8444
C 0.0600 1.3322 -0.4657
H 1.4506 -0.4933 -3.7482
C -0.3079 -1.2712 1.9453
C -1.5222 -1.7951 2.6542
C -0.5420 -0.1811 1.0146
H -1.9106 2.1682 -0.8283
C -1.2822 1.4615 -0.3151
C 1.7501 1.0521 -2.3127
C 0.9176 -1.7728 2.1475
H 0.5749 -0.7229 -2.2152
H 1.8530 2.4705 -0.7347
H -2.0085 -1.0073 3.2304
C 0.8889 0.0044 -2.9648
H -0.0173 0.4546 -3.3704
O 2.9275 1.1710 -2.5597
C 1.0695 1.9960 -1.3243
C -1.6759 0.4803 0.6483
H -2.6666 0.2905 1.0214
H -2.2533 -2.1790 1.9422

CC[C@](N)(O)C[C@H]1CO1, C6H13NO2

Rotational constants (GHz): 3.865, 0.910, 0.900

22
CC[C@](N)(O)C[C@H]1CO1 C6H13NO2
C -0.3171 2.6192 -1.9451
H -1.0494 0.0989 -1.4688
H 1.4086 -0.3914 1.8042
H 1.5284 0.9460 0.9055
O -0.9933 0.3452 1.0682
C -0.3094 -2.3553 1.8026
O -0.1952 2.5858 -0.5180
H -1.2393 -1.9424 -0.0883
C 0.4841 1.5798 -1.3045
H -1.2994 2.3630 -2.3205
H 0.6738 -2.3383 2.2729
H 0.4785 -2.3188 -0.2058
H -0.6368 -3.3935 1.7863
H 0.1707 3.4627 -2.4142
C -0.0151 0.1743 -1.1326
C 0.0374 -0.3029 0.3233
C -0.2695 -1.7935 0.3885
N 1.3647 -0.0523 0.8518
H 0.5973 -0.4865 -1.7471
H -0.9791 1.2777 0.8236
H 1.5599 1.7106 -1.3047
H -0.9999 -1.7882 2.4227

COC(=O)[C@@H]1CC[C@@H](O)CC1, C8H14O3

Rotational constants (GHz): 3.006, 0.535, 0.485

25
COC(=O)[C@@H]1CC[C@@H](O)CC1 C8H14O3
H 0.3374 -1.9376 -2.5186
C 1.3252 0.8384 1.0816
H -1.2164 -0.0188 -2.5016
H -2.8985 0.1961 -0.7317
H 0.1821 -0.9354 1.1092
H -0.7923 1.4827 -0.4526
C 0.3626 -0.1104 0.4151
C 1.8747 1.9214 3.0759
H 1.1735 0.1945 -1.5417
H -1.3858 0.9536 1.1166
C -1.9639 -0.3251 -0.5248
H -2.0146 -2.0968 -3.1915
H 1.8692 -1.1729 -0.7038
H 1.8018 2.9086 2.6272
H 1.5147 1.9367 4.0980
O 1.0301 0.9957 2.3844
H 2.9090 1.5900 3.0371
C -0.9745 0.6024 0.1709
O -2.3669 -1.7340 -2.3766
H -2.2008 -1.1746 0.1210
C -0.0707 -1.5731 -1.5728
C -1.3913 -0.8623 -1.8206
C 0.9323 -0.6485 -0.8914
O 2.2320 1.4167 0.5374
H -0.2688 -2.4473 -0.9466